Reaction enthalpies from bond strengths, computed (gas phase, 298.15 K, bond dissociation enthalpies in kJ/mol, from a machine-learned potential, ±2 kJ/mol)

C#Cc1cc(C(N)=O)c(C(C)(C)C)o1 + ClCl -> NC(=O)Cl + C#Cc1cc(Cl)c(C(C)(C)C)o1: ΔH -83 kJ/mol
  broken: C-C in C#Cc1cc(C(N)=O)c(C(C)(C)C)o1 443, Cl-Cl in ClCl 242
  formed: C-Cl in NC(=O)Cl 353, C-Cl in C#Cc1cc(Cl)c(C(C)(C)C)o1 415

CC(=O)NCC(N)(O)S + ClCl -> CC(=O)NC(Cl)C(N)(O)S + Cl: ΔH -119 kJ/mol
  broken: C-H in CC(=O)NCC(N)(O)S 400, Cl-Cl in ClCl 242
  formed: C-Cl in CC(=O)NC(Cl)C(N)(O)S 330, H-Cl in Cl 431